Bond strengths (calculated, gas phase, 298.15 K, ±0.6 kcal/mol):

C=CC(OC)SC=CCF

bond  radicals formed                           bond dissociation enthalpy (kcal/mol)
C-C   [CH]=C (vinyl radical) + CO[CH]SC=CCF     95.9
C-O   C=C[CH]SC=CCF + C[O] (methoxy radical)    70.3
C-O   C=CC([O])SC=CCF + [CH3] (methyl radical)  82.0
C-S   C=C[CH]OC + FCC=C[S]                      51.7
C-S   C=CC([S])OC + [CH]=CCF                    87.7
C-C   [CH]=CSC(C=C)OC + [CH2]F                  102.7
C-F   [CH2]C=CSC(C=C)OC + [F] (fluorine atom)   94.6
C-H   [CH]=CC(OC)SC=CCF + [H] (hydrogen atom)   112.1
C-H   C=[C]C(OC)SC=CCF + [H] (hydrogen atom)    111.0
C-H   C=C[C](OC)SC=CCF + [H] (hydrogen atom)    82.0
C-H   [CH2]OC(C=C)SC=CCF + [H] (hydrogen atom)  97.9
C-H   C=CC(OC)S[C]=CCF + [H] (hydrogen atom)    105.1
C-H   C=CC(OC)SC=[C]CF + [H] (hydrogen atom)    110.0
C-H   C=CC(OC)SC=C[CH]F + [H] (hydrogen atom)   82.4

C=CC(Oc1ccccc1)SC=CC#N

bond  radicals formed                                  bond dissociation enthalpy (kcal/mol)
C-C   [CH]=C (vinyl radical) + N#CC=CS[CH]Oc1ccccc1    95.6
C-O   C=C[CH]SC=CC#N + [O]c1ccccc1 (phenoxy radical)   50.2
C-O   C=CC([O])SC=CC#N + [c]1ccccc1 (phenyl radical)   99.2
C-S   C=C[CH]Oc1ccccc1 + N#CC=C[S]                     53.2
C-S   C=CC([S])Oc1ccccc1 + [CH]=CC#N                   90.0
C-C   [CH]=CSC(C=C)Oc1ccccc1 + [C]#N                   133.2
C-H   [CH]=CC(Oc1ccccc1)SC=CC#N + [H] (hydrogen atom)  112.4
C-H   C=[C]C(Oc1ccccc1)SC=CC#N + [H] (hydrogen atom)   111.2
C-H   C=C[C](Oc1ccccc1)SC=CC#N + [H] (hydrogen atom)   81.1
C-H   C=CC(Oc1[c]cccc1)SC=CC#N + [H] (hydrogen atom)   111.8
C-H   C=CC(Oc1c[c]ccc1)SC=CC#N + [H] (hydrogen atom)   112.8
C-H   C=CC(Oc1cc[c]cc1)SC=CC#N + [H] (hydrogen atom)   113.8
C-H   C=CC(Oc1ccccc1)S[C]=CC#N + [H] (hydrogen atom)   106.8
C-H   C=CC(Oc1ccccc1)SC=[C]C#N + [H] (hydrogen atom)   107.1

C=CC(SC)SC=CCOC

bond  radicals formed                             bond dissociation enthalpy (kcal/mol)
C-C   [CH]=C (vinyl radical) + COCC=CS[CH]SC      90.4
C-S   C=C[CH]SC=CCOC + C[S]                       55.3
C-S   C=CC([S])SC=CCOC + [CH3] (methyl radical)   72.9
C-S   C=C[CH]SC + COCC=C[S]                       48.4
C-S   C=CC([S])SC + [CH]=CCOC                     84.8
C-C   [CH]=CSC(C=C)SC + [CH2]OC                   97.7
C-O   [CH2]C=CSC(C=C)SC + C[O] (methoxy radical)  68.1
C-O   C=CC(SC)SC=CC[O] + [CH3] (methyl radical)   84.1
C-H   [CH]=CC(SC)SC=CCOC + [H] (hydrogen atom)    111.6
C-H   C=[C]C(SC)SC=CCOC + [H] (hydrogen atom)     108.6
C-H   C=C[C](SC)SC=CCOC + [H] (hydrogen atom)     78.7
C-H   [CH2]SC(C=C)SC=CCOC + [H] (hydrogen atom)   94.7
C-H   C=CC(SC)S[C]=CCOC + [H] (hydrogen atom)     103.5
C-H   C=CC(SC)SC=[C]COC + [H] (hydrogen atom)     109.2
C-H   C=CC(SC)SC=C[CH]OC + [H] (hydrogen atom)    79.0
C-H   [CH2]OCC=CSC(C=C)SC + [H] (hydrogen atom)   96.0

C=CC(SC=CB(O)O)c1ccc(C#N)cc1

bond  radicals formed                                        bond dissociation enthalpy (kcal/mol)
C-C   [CH]=C (vinyl radical) + N#Cc1ccc([CH]SC=CB(O)O)cc1    82.6
C-S   C=C[CH]c1ccc(C#N)cc1 + OB(O)C=C[S]                     44.5
C-S   C=CC([S])c1ccc(C#N)cc1 + [CH]=CB(O)O                   86.6
C-B   [CH]=CSC(C=C)c1ccc(C#N)cc1 + O[B]O                     117.8
B-O   C=CC(SC=C[B]O)c1ccc(C#N)cc1 + [OH] (hydroxyl radical)  149.6
C-C   C=C[CH]SC=CB(O)O + N#Cc1cc[c]cc1                       84.6
C-C   C=CC(SC=CB(O)O)c1cc[c]cc1 + [C]#N                      134.4
C-H   [CH]=CC(SC=CB(O)O)c1ccc(C#N)cc1 + [H] (hydrogen atom)  112.2
C-H   C=[C]C(SC=CB(O)O)c1ccc(C#N)cc1 + [H] (hydrogen atom)   109.1
C-H   C=C[C](SC=CB(O)O)c1ccc(C#N)cc1 + [H] (hydrogen atom)   77.8
C-H   C=CC(S[C]=CB(O)O)c1ccc(C#N)cc1 + [H] (hydrogen atom)   102.2
C-H   C=CC(SC=[C]B(O)O)c1ccc(C#N)cc1 + [H] (hydrogen atom)   106.0
O-H   C=CC(SC=CB([O])O)c1ccc(C#N)cc1 + [H] (hydrogen atom)   110.7
C-H   C=CC(SC=CB(O)O)c1[c]cc(C#N)cc1 + [H] (hydrogen atom)   113.3
C-H   C=CC(SC=CB(O)O)c1c[c]c(C#N)cc1 + [H] (hydrogen atom)   115.1